## Enthalpies of isomers (computed, isolated molecules, 298.15 K)

### C11H15F (±0.5 kcal/mol)

isomer: relative enthalpy (kcal/mol)
FCCCCCc1ccccc1: 5.3
CCC[C@@H](F)c1ccc(C)cc1: 0.4
CC(C)[C@@H](CF)c1ccccc1: 4.0
CCCCCc1ccc(F)cc1: 3.5
CC(C)[C@@H](F)Cc1ccccc1: 0.0
Cc1ccc(CCCCF)cc1: 2.9

### C3H5BrF2S (±0.3 kcal/mol)

FC(F)CSCBr: 2.1
FC(F)[C@@H](Br)CS: 0.0

### C5H9FO4 (±0.5 kcal/mol)

O=C(OCF)OCCCO: 7.7
CO[C@@](O)(CF)OC(C)=O: 7.5
COCCOC(=O)OCF: 20.8
O=C(O)C[C@@H](O)[C@H](O)CF: 0.0

### C6H8N2O5 (±0.2 kcal/mol)

COC[C@@H]1C(=O)NC(=O)[C@H]1[N+](=O)[O-]: 0.0
COC[C@@H]1C(=O)NC(=O)[C@@H]1[N+](=O)[O-]: 2.1

### C9H14FNO2 (±0.2 kcal/mol)

COC(=O)[C@@H]1CCC[C@H]2CN[C@]21F: 1.0
COC(=O)[C@@H]1CCC[C@H]2CN[C@@]21F: 8.6
COC(=O)[C@@H]1CCC[C@@H]2CN[C@@]21F: 0.0
COC(=O)[C@@H]1CCC[C@@H]2CN[C@]21F: 8.1

### C6H11NO (±0.4 kcal/mol)

C[C@@H]1CC[C@H]1C(N)=O: 0.0
N/C=C(/CO)C1CC1: 33.8
CC(=O)NC1CCC1 (acetamidocyclobutane): 5.1
N/C(=C\CO)C1CC1: 32.0
CN(C)C(=O)C1CC1: 16.0
N[C@@H]1C=C(CCO)C1: 37.4
COC1=CCC[C@@H]1N: 19.8
CO[C@@H]1CCC=C1N: 17.9
NC1=CCC[C@@H]1CO: 8.9
NC[C@@H]1CCC=C1O: 7.7
CN(C)C1=C[C@@H](O)C1: 40.1
CC(=O)[C@@H]1CC[C@H]1N: 15.5